Calculated reaction enthalpies from bond strengths (gas phase, 298.15 K, bond dissociation enthalpies in kJ/mol, from a machine-learned potential, ±2 kJ/mol)

CC(=O)NC(N)C(=O)NC[N+](=O)[O-] + ammonia (N) -> acetamide (CC(N)=O) + NC(N)C(=O)NC[N+](=O)[O-]; broken C-N in CC(=O)NC(N)C(=O)NC[N+](=O)[O-] 414, N-H in ammonia (N) 449; formed C-N in acetamide (CC(N)=O) 410, N-H in NC(N)C(=O)NC[N+](=O)[O-] 423; ΔH 863 - 833 = 30 kJ/mol